Computed conformers of CO[C@@H]1CC[C@@]2(COc3cc(C)ccc3S(N)(=O)=O)O[C@@H]12 (gas phase, atoms numbered as in the SMILES, hydrogens last, ±0.004 eV)

conformer	shape	relative energy (eV)
1	C1-O2-C3-C4 -169°; C5-C6-C7-O8 -170°; C6-C7-O8-C9 -161°; C7-O8-C9-C10 -21°; C14-C15-S16-N17 120°; hydrogen bond N17-H···O20 2.08 Å	0.000
2	C1-O2-C3-C4 -80°; C5-C6-C7-O8 -64°; C6-C7-O8-C9 -178°; C7-O8-C9-C10 -3°; C14-C15-S16-N17 123°; hydrogen bond N17-H···O2 2.08 Å	0.030
3	C1-O2-C3-C4 -170°; C5-C6-C7-O8 -172°; C6-C7-O8-C9 -167°; C7-O8-C9-C10 -22°; C14-C15-S16-N17 119°; hydrogen bond N17-H···O20 2.08 Å	0.056
4	C1-O2-C3-C4 -81°; C5-C6-C7-O8 65°; C6-C7-O8-C9 179°; C7-O8-C9-C10 2°; C14-C15-S16-N17 -125°	0.082
5	C1-O2-C3-C4 -166°; C5-C6-C7-O8 66°; C6-C7-O8-C9 -178°; C7-O8-C9-C10 3°; C14-C15-S16-N17 -123°	0.174